## Conformers (calculated, isolated molecules, atoms numbered as in the SMILES, hydrogens last, ±0.1 kcal/mol)

### CC[C@@H]1CC[C@H](/C=N\c2ccc3nnsc3c2)NC1

conformer  shape                                                                                        relative energy (kcal/mol)
1          C1-C2-C3-C4 61°; C5-C6-C7-N8 62°; C7-N8-C9-C10 -115°; C2 on C3 equatorial; C7 on C6 axial    0.00
2          C1-C2-C3-C4 -173°; C5-C6-C7-N8 -43°; C7-N8-C9-C10 -71°; C2 on C3 axial; C7 on C6 equatorial  0.87
3          C1-C2-C3-C4 -167°; C5-C6-C7-N8 111°; C7-N8-C9-C10 95°                                        2.31
4          C1-C2-C3-C4 -167°; C5-C6-C7-N8 114°; C7-N8-C9-C10 106°                                       2.31
5          C1-C2-C3-C4 -58°; C5-C6-C7-N8 116°; C7-N8-C9-C10 -86°                                        2.33

### CC(=O)[C@@H]1C[C@H]1N(C)C

conformer  shape                                relative energy (kcal/mol)
1          C1-C2-C4-C5 -150°; C5-C6-N7-C8 154°  0.00
2          C1-C2-C4-C5 -159°; C5-C6-N7-C8 22°   2.52